Proton affinities of NC1CCC(=O)C(O)C1 (computed, gas phase, 298.15 K, machine-learned potential, ±0.5 kcal/mol)

ion formed: atom; proton affinity (kcal/mol)
[NH3+]C1CCC(=O)C(O)C1: N; 219.0
NC1CCC(=[OH+])C(O)C1: O; 201.5